Calculated positions (Å), relaxed molecules. Atoms in the order of the SMILES, hydrogens last

C/N=C(/CCOC)c1ccc(C(F)(F)F)cc1:

atom x y z
C1 -1.640 0.062 -2.558
N2 -2.135 0.147 -1.197
C3 -1.397 -0.163 -0.207
C4 -1.986 0.036 1.177
C5 -2.277 1.493 1.461
O6 -1.049 2.192 1.507
C7 -1.246 3.569 1.730
C8 -0.009 -0.706 -0.280
C9 1.029 -0.052 0.387
C10 2.322 -0.552 0.328
C11 2.580 -1.725 -0.376
C12 3.972 -2.283 -0.384
F13 4.235 -2.970 0.738
F14 4.175 -3.118 -1.408
F15 4.893 -1.317 -0.467
C16 1.552 -2.398 -1.023
C17 0.262 -1.882 -0.979
H18 -1.935 0.971 -3.079
H19 -2.132 -0.770 -3.064
H20 -0.559 -0.064 -2.643
H21 -2.922 -0.520 1.230
H22 -1.316 -0.356 1.942
H23 -2.800 1.599 2.418
H24 -2.913 1.900 0.667
H25 -0.269 4.041 1.751
H26 -1.752 3.744 2.685
H27 -1.846 4.015 0.930
H28 0.814 0.853 0.938
H29 3.130 -0.035 0.826
H30 1.756 -3.311 -1.561
H31 -0.540 -2.400 -1.486

Double bond: N2=C3
Aromatic bonds: C8:C9, C8:C17, C9:C10, C10:C11, C11:C16, C16:C17

NC(=O)C/C(O)=C\c1ccc(C(F)(F)F)cc1:

atom x y z
N1 0.547 3.336 1.977
C2 1.458 2.379 2.248
O3 2.119 2.381 3.277
C4 1.643 1.315 1.184
C5 1.649 -0.070 1.778
O6 2.433 -0.238 2.867
C7 0.950 -1.114 1.307
C8 0.103 -1.133 0.108
C9 -1.141 -1.774 0.161
C10 -1.975 -1.818 -0.945
C11 -1.572 -1.227 -2.139
C12 -2.496 -1.220 -3.317
F13 -3.259 -2.318 -3.363
F14 -1.834 -1.143 -4.477
F15 -3.335 -0.171 -3.282
C16 -0.330 -0.610 -2.223
C17 0.502 -0.576 -1.112
H18 -0.034 3.294 1.164
H19 0.394 4.056 2.659
H20 2.615 1.513 0.725
H21 0.882 1.391 0.414
H22 2.593 0.641 3.257
H23 0.996 -2.023 1.894
H24 -1.458 -2.232 1.089
H25 -2.934 -2.312 -0.884
H26 -0.003 -0.182 -3.160
H27 1.488 -0.142 -1.202

Double bonds: C2=O3, C5=C7
Aromatic bonds: C8:C9, C8:C17, C9:C10, C10:C11, C11:C16, C16:C17